Conformers (computed, isolated molecules, atoms numbered as in the SMILES, hydrogens last, ±0.4 kJ/mol):

CO[C@@H]1CC[C@]2(CC(F)(F)F)SCC[C@@H]2C1:

conformer: shape, relative energy (kJ/mol)
1: C1-O2-C3-C4 -75°; C5-C6-C7-C8 -51°; C6-C7-C8-F9 -46°; O2 on C3 axial; C7 on C6 axial; S12 on C6 equatorial; C14 on C15 axial, 0.00
2: C1-O2-C3-C4 -164°; C5-C6-C7-C8 79°; C6-C7-C8-F9 -47°; O2 on C3 equatorial; C7 on C6 equatorial; S12 on C6 axial; C14 on C15 equatorial, 0.57
3: C1-O2-C3-C4 -168°; C5-C6-C7-C8 -50°; C6-C7-C8-F9 75°; O2 on C3 axial; C7 on C6 axial; S12 on C6 equatorial; C14 on C15 axial, 0.69
4: C1-O2-C3-C4 -73°; C5-C6-C7-C8 -47°; C6-C7-C8-F9 -46°; O2 on C3 equatorial; C7 on C6 equatorial; S12 on C6 axial; C14 on C15 equatorial, 2.97
5: C1-O2-C3-C4 -76°; C5-C6-C7-C8 163°; C6-C7-C8-F9 48°; O2 on C3 axial; C7 on C6 axial; S12 on C6 equatorial; C14 on C15 axial, 6.22

CO[C@@H]1CC[C@]2(CC(F)(F)F)SCC[C@H]2C1:

1: C1-O2-C3-C4 -75°; C5-C6-C7-C8 -49°; C6-C7-C8-F9 78°; O2 on C3 axial; C7 on C6 axial; S12 on C6 equatorial; C14 on C15 equatorial, 0.00
2: C1-O2-C3-C4 -77°; C5-C6-C7-C8 171°; C6-C7-C8-F9 -74°; O2 on C3 axial; C7 on C6 axial; S12 on C6 equatorial; C14 on C15 equatorial, 10.02
3: C1-O2-C3-C4 -164°; C5-C6-C7-C8 40°; C6-C7-C8-F9 60°; O2 on C3 axial; C7 on C6 axial; S12 on C6 equatorial; C14 on C15 equatorial, 20.40
4: C1-O2-C3-C4 -77°; C5-C6-C7-C8 -44°; C6-C7-C8-F9 -163°, 25.09
5: C1-O2-C3-C4 -170°; C5-C6-C7-C8 -46°; C6-C7-C8-F9 81°, 25.52

O=C(/C=C/[C@@H](O)F)c1ccc(C(F)(F)F)cc1:

1: O1-C2-C3-C4 15°; C3-C4-C5-O6 -125°; C4-C5-O6-H21 -169°; O1-C2-C8-C9 -162°; C10-C11-C12-F13 92°, 0.00
2: O1-C2-C3-C4 4°; C3-C4-C5-O6 10°; C4-C5-O6-H21 -172°; O1-C2-C8-C9 -163°; C10-C11-C12-F13 63°, 0.44
3: O1-C2-C3-C4 -3°; C3-C4-C5-O6 8°; C4-C5-O6-H21 -173°; O1-C2-C8-C9 12°; C10-C11-C12-F13 116°, 0.50
4: O1-C2-C3-C4 -149°; C3-C4-C5-O6 12°; C4-C5-O6-H21 -171°; O1-C2-C8-C9 -149°; C10-C11-C12-F13 -30°, 2.89
5: O1-C2-C3-C4 -152°; C3-C4-C5-O6 126°; C4-C5-O6-H21 -175°; O1-C2-C8-C9 31°; C10-C11-C12-F13 -56°, 3.22